## Calculated bond lengths and angles of FC(F)(F)O[C@@H]1CC[C@H]2OCO[C@@H]2S1 (gas phase, atoms numbered as in the SMILES, hydrogens last)

{"bond": "F1-C2", "length_angstrom": 1.334}
{"bond": "C2-F3", "length_angstrom": 1.341}
{"bond": "C2-F4", "length_angstrom": 1.320}
{"bond": "C2-O5", "length_angstrom": 1.340}
{"bond": "O5-C6", "length_angstrom": 1.447}
{"bond": "C6-C7", "length_angstrom": 1.523}
{"bond": "C7-C8", "length_angstrom": 1.542}
{"bond": "C8-C9", "length_angstrom": 1.508}
{"bond": "C9-O10", "length_angstrom": 1.419}
{"bond": "O10-C11", "length_angstrom": 1.404}
{"bond": "C11-O12", "length_angstrom": 1.434}
{"bond": "O12-C13", "length_angstrom": 1.408}
{"bond": "C13-S14", "length_angstrom": 1.815}
{"bond": "S14-C6", "length_angstrom": 1.821}
{"bond": "C13-C9", "length_angstrom": 1.514}

{"angle": "F1-C2-F3", "value_degrees": 106.4}
{"angle": "F1-C2-F4", "value_degrees": 108.7}
{"angle": "F1-C2-O5", "value_degrees": 112.9}
{"angle": "F3-C2-F4", "value_degrees": 108.2}
{"angle": "F3-C2-O5", "value_degrees": 112.1}
{"angle": "F4-C2-O5", "value_degrees": 108.3}
{"angle": "C2-O5-C6", "value_degrees": 115.4}
{"angle": "O5-C6-C7", "value_degrees": 106.4}
{"angle": "O5-C6-S14", "value_degrees": 112.5}
{"angle": "C7-C6-S14", "value_degrees": 113.7}
{"angle": "C6-C7-C8", "value_degrees": 114.0}
{"angle": "C7-C8-C9", "value_degrees": 109.3}
{"angle": "C8-C9-O10", "value_degrees": 115.0}
{"angle": "C8-C9-C13", "value_degrees": 112.4}